Electron affinities of radicals (calculated, isolated molecules, 298.15 K, machine-learned potential, ±3 kJ/mol)

| radical | anion | electron affinity (kJ/mol) |
| --- | --- | --- |
| [C]#Cc1cccc2ccc(C(=O)O)cc12 | [C-]#Cc1cccc2ccc(C(=O)O)cc12 | 335 |
| C#Cc1cccc2ccc(C([O])=O)cc12 | C#Cc1cccc2ccc(C(=O)[O-])cc12 | 359 |